**Geometry (calculated, isolated molecules, Å, at the energy minimum)**

**COC(=O)c1ccnc(N(C)C)c1, C9H12N2O2**

25
COC(=O)c1ccnc(N(C)C)c1
N -1.201 0.991 -1.460
H 0.664 -5.405 0.381
N -0.364 2.527 0.053
C -0.480 1.221 -0.354
C 0.121 0.172 0.370
H 0.730 0.342 1.243
H 0.030 3.673 -1.688
H -1.969 -0.407 -2.744
C 0.570 -2.217 0.725
H 0.460 2.314 1.969
C -0.848 -1.375 -1.195
O 1.232 -2.039 1.717
H -1.017 -2.377 -1.554
C 0.638 2.855 1.043
C -1.376 -0.274 -1.848
H 0.546 -4.542 1.940
H 1.655 2.633 0.701
O 0.332 -3.427 0.203
H 2.011 -4.384 0.959
C -0.076 -1.126 -0.060
H -0.780 4.513 -0.349
C -0.713 3.573 -0.891
H -1.670 3.350 -1.349
H 0.573 3.917 1.261
C 0.932 -4.508 0.925

Rotational constants (GHz): 1.861, 0.434, 0.355

**O=C(O)CC(=O)[C@@H](O)c1ccc(C(F)(F)F)cc1, C11H9F3O4**

27
O=C(O)CC(=O)[C@@H](O)c1ccc(C(F)(F)F)cc1
F -0.648 2.533 -4.094
O 2.348 1.040 1.884
C -1.228 -1.642 2.284
H -0.095 -1.980 0.536
C -1.234 1.142 -1.230
C 0.991 0.770 -2.090
O -1.422 -0.716 3.027
H -1.429 1.058 0.906
O 2.263 -1.506 2.384
H 0.364 0.813 2.401
F -2.163 1.032 -3.815
O -2.182 -2.523 1.945
C 0.075 -1.990 1.615
C -0.755 0.967 0.064
C -0.853 1.268 -3.700
C 1.101 0.436 1.686
H -2.985 -2.258 2.412
F -0.226 0.483 -4.584
H -2.277 1.363 -1.401
H 0.354 -3.004 1.895
C 1.462 0.595 -0.798
H 1.665 0.696 -2.932
H 2.510 0.403 -0.619
C -0.359 1.037 -2.303
C 1.223 -1.066 1.949
H 2.910 0.365 2.291
C 0.590 0.686 0.286

Rotational constants (GHz): 0.710, 0.219, 0.189

**CCC(=O)C(C)=O, C5H8O2**

15
CCC(=O)C(C)=O
C -0.008 -1.268 -0.410
H 0.199 -2.415 1.407
H 0.557 -3.316 -0.069
C -0.531 1.261 -0.561
O 0.634 0.315 1.279
H 1.712 -2.139 0.563
C 0.654 -2.349 0.421
C 0.096 0.093 0.217
H 0.623 2.870 0.220
H -1.068 -1.469 -0.577
H -0.906 3.350 -0.572
H 0.420 -1.199 -1.413
H -0.886 2.604 1.053
O -1.070 1.044 -1.623
C -0.425 2.617 0.067

Rotational constants (GHz): 5.151, 1.792, 1.363

**C[C@@](N)([C@@H](F)S(C)(=O)=O)[C@H]1CNCN1, C7H16FN3O2S**

30
C[C@@](N)([C@@H](F)S(C)(=O)=O)[C@H]1CNCN1
H 3.124 -0.572 -2.171
H 2.359 -1.475 1.723
H 0.107 2.488 -0.047
H 3.784 -1.232 -0.047
C 1.915 -1.304 0.747
S -2.572 0.567 -0.346
O -2.575 1.851 -0.982
N -0.346 -0.062 2.120
N 2.875 -1.585 -0.324
C 1.486 0.179 0.553
H -2.848 -0.592 -2.378
H 1.530 -1.278 -1.863
C 2.372 -0.754 -1.408
H 1.070 -1.978 0.629
C -3.362 -0.588 -1.422
H -1.149 2.323 1.182
C -0.858 -0.025 -0.334
H 2.041 0.798 1.259
H -0.427 0.263 -1.293
O -3.137 0.415 0.965
F -0.942 -1.411 -0.284
C -0.140 2.024 0.906
H -0.356 -1.073 2.074
N 1.886 0.508 -0.828
C -0.001 0.507 0.827
H -1.283 0.222 2.379
H -4.374 -0.206 -1.539
H 0.544 2.385 1.673
H 2.644 1.175 -0.809
H -3.367 -1.570 -0.963

Rotational constants (GHz): 1.154, 0.417, 0.395

**C[C@@](N)([C@H]1CNCN1)[C@H](F)S(C)(=O)=O, C7H16FN3O2S**

30
C[C@@](N)([C@H]1CNCN1)[C@H](F)S(C)(=O)=O
C 2.270 -1.395 0.399
H -4.389 2.164 0.100
C 3.105 0.332 -0.837
H 1.285 0.087 1.646
C -3.359 2.145 0.448
H 1.772 -2.359 0.366
C -0.171 -0.573 0.229
C -0.950 0.750 0.296
H 0.305 -2.077 -1.220
C 1.293 -0.221 0.598
H 2.415 -1.381 -1.627
H -3.316 2.113 1.531
C -0.285 -1.164 -1.170
N 1.838 0.841 -0.263
H -1.315 -1.427 -1.400
H 2.003 1.682 0.271
O -3.322 -0.453 0.441
H 3.258 0.712 -1.845
O -2.704 0.745 -1.645
N 2.991 -1.107 -0.841
H 2.989 -1.413 1.219
H -1.581 -1.815 1.020
H 0.061 -0.457 -1.922
H -0.600 -1.158 2.133
H -0.489 1.501 -0.346
H 3.961 0.617 -0.217
S -2.686 0.655 -0.215
F -0.949 1.222 1.601
N -0.619 -1.557 1.202
H -2.809 2.992 0.048

Rotational constants (GHz): 1.289, 0.375, 0.369